# Bond strengths (calculated, gas phase, 298.15 K, some bonds left out, ±1.9 kJ/mol)

## NCS(=O)(=O)NCS

bond  radicals formed                              bond dissociation enthalpy (kJ/mol)
C-N   [NH2] (amino radical) + [CH2]S(=O)(=O)NCS    375.9
C-S   [CH2]N + O=[S](=O)NCS                        294.0
N-S   NC[S](=O)=O + [NH]CS                         300.8
C-N   [NH]S(=O)(=O)CN + [CH2]S                     344.9
C-S   [CH2]NS(=O)(=O)CN + [SH] (sulfanyl radical)  294.7
N-H   [NH]CS(=O)(=O)NCS + [H] (hydrogen atom)      428.7
C-H   N[CH]S(=O)(=O)NCS + [H] (hydrogen atom)      384.5
N-H   NCS(=O)(=O)[N]CS + [H] (hydrogen atom)       418.7
C-H   NCS(=O)(=O)N[CH]S + [H] (hydrogen atom)      389.6
S-H   NCS(=O)(=O)NC[S] + [H] (hydrogen atom)       368.6

## O=C(C1CC1)C(F)(F)F

bond  radicals formed                              bond dissociation enthalpy (kJ/mol)
C-C   O=[C]C(F)(F)F + [CH]1CC1                     420.3
C-C   O=[C]C1CC1 + F[C](F)F                        357.4
C-F   O=C([C](F)F)C1CC1 + [F] (fluorine atom)      492.6
C-H   O=C([C]1CC1)C(F)(F)F + [H] (hydrogen atom)   465.2
C-H   O=C(C1[CH]C1)C(F)(F)F + [H] (hydrogen atom)  459.8

## C#CC(CCC#N)=NO

bond  radicals formed                            bond dissociation enthalpy (kJ/mol)
C-C   [C]#C + N#CCC[C]=NO                        544.1
C-C   C#C[C]=NO + [CH2]CC#N                      391.1
C-C   C#CC([CH2])=NO + [CH2]C#N                  293.1
C-C   C#CC(C[CH2])=NO + [C]#N                    505.1
N-O   C#CC(=[N])CCC#N + [OH] (hydroxyl radical)  270.3
C-H   [C]#CC(CCC#N)=NO + [H] (hydrogen atom)     558.7
C-H   C#CC([CH]CC#N)=NO + [H] (hydrogen atom)    368.3
C-H   C#CC(C[CH]C#N)=NO + [H] (hydrogen atom)    392.4
O-H   C#CC(CCC#N)=N[O] + [H] (hydrogen atom)     357.5

## O=C(Br)CCl

bond  radicals formed                      bond dissociation enthalpy (kJ/mol)
C-Br  O=[C]CCl + [Br] (bromine atom)       283.0
C-Cl  [CH2]C(=O)Br + [Cl] (chlorine atom)  315.8
C-H   O=C(Br)[CH]Cl + [H] (hydrogen atom)  378.5

## FC(CCl)C(F)(F)F

bond  radicals formed                           bond dissociation enthalpy (kJ/mol)
C-F   [F] (fluorine atom) + FC(F)(F)[CH]CCl     461.4
C-C   F[CH]C(F)(F)F + [CH2]Cl                   375.9
C-Cl  [CH2]C(F)C(F)(F)F + [Cl] (chlorine atom)  346.2
C-C   F[CH]CCl + F[C](F)F                       393.8
C-F   F[C](F)C(F)CCl + [F] (fluorine atom)      526.5
C-H   F[C](CCl)C(F)(F)F + [H] (hydrogen atom)   417.3
C-H   FC([CH]Cl)C(F)(F)F + [H] (hydrogen atom)  410.1

## CSCOCN

bond  radicals formed                    bond dissociation enthalpy (kJ/mol)
C-S   [CH3] (methyl radical) + NCOC[S]   309.9
C-S   C[S] + [CH2]OCN                    295.2
C-O   [CH2]SC + NC[O]                    329.0
C-O   CSC[O] + [CH2]N                    346.3
C-N   [CH2]OCSC + [NH2] (amino radical)  370.0
C-H   [CH2]SCOCN + [H] (hydrogen atom)   398.5
C-H   CS[CH]OCN + [H] (hydrogen atom)    389.4
C-H   CSCO[CH]N + [H] (hydrogen atom)    396.8
N-H   CSCOC[NH] + [H] (hydrogen atom)    425.4

## C=CN1CCC(C#N)C1

bond  radicals formed                           bond dissociation enthalpy (kJ/mol)
C-N   [CH]=C (vinyl radical) + N#CC1CC[N]C1     395.1
C-C   C=CN1C[CH]CC1 + [C]#N                     491.5
C-H   [CH]=CN1CCC(C#N)C1 + [H] (hydrogen atom)  472.9
C-H   C=[C]N1CCC(C#N)C1 + [H] (hydrogen atom)   448.2
C-H   C=CN1[CH]CC(C#N)C1 + [H] (hydrogen atom)  376.2
C-H   C=CN1C[CH]C(C#N)C1 + [H] (hydrogen atom)  413.9
C-H   C=CN1CC[C](C#N)C1 + [H] (hydrogen atom)   373.2
C-H   C=CN1[CH]C(C#N)CC1 + [H] (hydrogen atom)  374.4